Calculated geometry (isolated molecules, Å, at the energy minimum)

C[C@@]1(C(=O)NC(=O)O[C@@H]2C[C@H]2O)CCCS[C@H]1C=O, C12H17NO5S

Rotational constants (GHz): 0.694, 0.184, 0.174

36
C[C@@]1(C(=O)NC(=O)O[C@@H]2C[C@H]2O)CCCS[C@H]1C=O
C -0.2518 4.7155 -2.3868
H -0.1651 5.3272 -1.5024
C 1.3726 -2.4831 2.6398
H -1.9259 -0.3513 -0.0510
S 2.2852 -1.9346 0.1007
H 0.0345 5.1750 -3.3197
C 0.0311 3.2552 -2.2464
H -2.1724 -1.9684 0.6232
H 1.3394 -3.2072 3.4569
C 0.5095 -1.6606 -0.1749
H 0.4271 -3.1223 -1.7998
O 0.6127 0.4526 2.6499
H 3.1755 -3.3179 1.7672
C -1.3714 3.7216 -2.4299
C -0.2275 -1.1551 1.0747
H -0.5552 -1.6784 3.1250
H 1.8980 -1.6020 3.0051
H 0.9263 2.0624 1.0680
C 2.1484 -3.0920 1.4845
H -0.6026 -3.0314 1.9995
O -0.6863 -3.7745 -0.2570
C -0.0616 -2.1231 2.2621
N 0.4986 1.2773 0.5993
H -2.0157 3.6723 -1.5599
C 0.3197 0.2084 1.5029
H 0.5029 2.7243 -3.0591
H -2.2133 -0.5612 1.6870
O -0.5485 0.8453 -1.4276
C 0.0579 1.5601 -0.6707
H 1.6825 -4.0142 1.1336
C -1.7343 -0.9903 0.8065
O 0.4281 2.8266 -0.9599
H 0.4704 -0.9193 -0.9700
H -2.2269 2.5938 -3.7199
C 0.0203 -2.9515 -0.7881
O -1.9822 3.5209 -3.6631

C[C@@]1(C(=O)NC(F)(F)Cl)CC[C@@H](C(F)F)C1, C9H12ClF4NO

Rotational constants (GHz): 0.957, 0.238, 0.217

28
C[C@@]1(C(=O)NC(F)(F)Cl)CC[C@@H](C(F)F)C1
F -3.3915 -0.9891 2.9094
C 0.6845 0.7544 0.8498
H 0.7596 2.6681 -0.2145
O -1.7485 -0.9307 -0.8202
H 0.1775 0.9608 1.7933
H 2.0952 0.9991 -3.1761
C 0.9276 -0.5052 -1.1525
C 0.3946 -0.6436 0.2762
H 2.0077 -0.6593 -1.1207
H -0.2346 0.9576 -2.2630
N -1.7377 -0.9473 1.4424
H -1.2265 -0.7019 2.2721
F -3.7149 -1.9643 1.0083
Cl -3.9071 0.5524 0.9702
H 1.7590 0.8270 1.0274
H 0.4895 -1.2387 -1.8245
H 0.8413 -2.7424 0.5982
F 1.4592 2.8229 -2.7114
H 0.7358 -1.8136 2.0910
C -3.1388 -0.9193 1.5932
F 2.8484 1.6837 -1.4696
C 1.7709 1.5640 -2.3024
H -0.8100 1.8799 -0.2315
C 0.2643 1.7017 -0.2735
C 0.6097 0.9429 -1.5762
H 2.1405 -1.6305 1.0458
C -1.1164 -0.8525 0.2072
C 1.0608 -1.7759 1.0513

C[C@@]1(C(=O)NC(F)(F)Cl)CC[C@H](C(F)F)C1, C9H12ClF4NO

Rotational constants (GHz): 0.640, 0.353, 0.264

28
C[C@@]1(C(=O)NC(F)(F)Cl)CC[C@H](C(F)F)C1
C 1.3731 0.6512 -1.2990
O -1.8280 0.2488 2.2419
H 1.4595 0.2047 0.8359
H -0.9408 2.7728 -0.4535
C 0.0675 0.6426 -2.1064
C -0.5969 0.7588 0.2270
H 2.3806 -0.8821 -2.4866
F 3.2788 -0.6129 -0.7345
N -0.4890 -1.3833 1.4104
C -0.7723 -2.3123 2.4278
H 2.0524 1.4261 -1.6538
H -0.9273 2.6035 1.3066
H -2.0007 0.4167 -1.4141
F -0.4273 -1.8603 3.6378
H 1.2365 1.8972 0.4835
C 2.1305 -0.6417 -1.4544
C 0.9520 0.8967 0.1650
H -0.9567 -0.9568 -1.0839
H -0.1680 1.6600 -2.4162
C -0.9891 0.1304 -1.1297
C -1.2402 2.1325 0.3769
H 0.1813 -1.6593 0.7136
H 0.1343 0.0363 -3.0104
C -1.0467 -0.1133 1.3954
H -2.3249 2.0551 0.3904
F 1.4000 -1.7002 -0.9647
F -2.0726 -2.6113 2.4890
Cl 0.1339 -3.8002 2.1063

C[C@@]1(C(=O)N[C@@H]2Cc3c[nH]nc3CN2B(O)O)CC[C@H](C(=O)O)C1, C14H21BN4O5

Rotational constants (GHz): 0.290, 0.222, 0.171

45
C[C@@]1(C(=O)N[C@@H]2Cc3c[nH]nc3CN2B(O)O)CC[C@H](C(=O)O)C1
B -2.5360 -2.7787 -0.6429
O -2.3511 -4.1119 -0.9290
H 1.1527 1.6841 0.6449
O -2.1155 1.9032 -0.7934
H -1.5333 -4.4851 -0.6055
H -2.8692 -0.6539 2.2114
C 1.7676 0.5469 -2.2194
H 2.4754 -1.2738 1.0392
C -0.9924 1.4257 -0.7648
C 1.4448 2.0849 -0.3268
H -4.1637 -2.7821 -1.6847
H 0.6635 4.2355 -1.8277
H -2.0274 0.8662 1.9043
C 0.0130 -0.3579 3.5715
H 2.4525 0.3126 -3.0329
O 2.1487 -0.7394 0.2991
N -1.6492 -2.0154 0.1618
H -0.0843 1.1871 -3.2067
O -3.6514 -2.1712 -1.1545
H 0.1773 -0.1217 -0.0949
C -0.7410 -0.7600 2.4898
O 4.1672 0.2278 0.4498
H -0.5364 4.0940 -0.5311
H 1.8094 -1.2073 4.3117
H 3.3310 1.7858 -1.3703
N 1.0685 -2.1283 2.6581
H 0.3908 -2.6002 0.0278
C -0.0400 -1.8616 1.9719
H -0.1131 0.4414 4.2806
C 0.7284 1.5937 -2.6057
H 1.8709 3.0696 -0.1436
C -1.8469 -0.5870 0.3256
H -1.0021 3.7399 -2.1860
N 1.0704 -1.1993 3.6339
C 0.2260 2.2071 -1.2788
C -0.4431 -2.6022 0.7384
N -0.7665 0.1604 -0.3114
H -0.6422 -3.6413 1.0073
C 2.4993 1.1772 -1.0226
C -1.9535 -0.2168 1.8099
H -2.7612 -0.3105 -0.1864
C -0.1898 3.6599 -1.4676
C 3.0698 0.1938 -0.0391
H 1.2028 2.3886 -3.1858
H 1.2790 -0.3800 -1.9251

C[C@@]1(C(=O)N[C@H]2Cc3c[nH]nc3CN2B(O)O)CC[C@@H](C(=O)O)C1, C14H21BN4O5

Rotational constants (GHz): 0.383, 0.140, 0.119

45
C[C@@]1(C(=O)N[C@H]2Cc3c[nH]nc3CN2B(O)O)CC[C@@H](C(=O)O)C1
C -0.1189 1.5902 2.2765
H -0.5249 4.0363 1.4626
H -1.0714 -2.2115 4.8425
O 2.0509 -2.4179 -4.8274
H 1.4099 -1.7474 0.2247
H 0.8952 -0.1941 -4.8145
C 1.6679 0.3238 -1.5712
H 1.5264 1.1467 -0.8709
C 0.5154 -0.7227 -1.4802
C -2.2883 -0.5128 2.4924
H 0.1915 -2.7102 -0.6405
H 0.6953 1.4541 1.5538
H 0.9348 1.5743 -3.1674
H -2.5779 -1.5241 2.2042
H -3.1427 -0.0463 2.9831
N -1.4194 1.6125 1.6266
H -0.7831 -0.5054 -3.1991
N 0.5267 -0.8099 4.8239
H 2.6597 1.1859 -3.3224
H 2.8163 -3.0047 -4.8692
N -1.0047 -0.4389 0.4419
H 1.7932 -2.4462 -1.3328
C 1.2662 -0.4305 -3.8174
O 3.4759 -1.3684 -3.4611
H 0.0491 2.5384 2.7871
H -3.5999 3.5709 0.3242
H 1.1156 -1.1514 5.5597
C 1.6875 0.7997 -3.0227
C 0.9932 -1.9800 -0.7580
C -0.0856 0.4824 3.2814
H 2.6102 -0.1678 -1.3323
C 2.3941 -1.4139 -3.9896
C -1.9535 0.3128 1.2504
O -1.2532 0.8925 -1.3587
H -2.8400 0.4946 0.6512
C -0.6496 -1.3270 4.3984
H -0.0069 -2.0928 -3.1254
N 0.8968 0.2968 4.1547
O -3.3203 2.7305 0.6877
H -0.4249 -1.1162 0.9053
B -2.0409 2.8056 1.1687
C -0.6654 -0.0248 -0.8071
C -1.0863 -0.5040 3.3832
C 0.1387 -1.0272 -2.9524
O -1.4530 4.0480 1.2360